Calculated positions (Å), a molecule relaxed and distorted. Atoms in the order of the SMILES, hydrogens last

O=[N+]([O-])/C=C/c1cccc(-c2ccc(Cl)cc2)c1:

2.060 eV higher:
atom,x (Å),y (Å),z (Å)
O1,5.410,0.878,-0.640
N2,5.027,1.151,-1.756
O3,5.745,1.546,-2.665
C4,3.601,1.024,-2.057
C5,2.770,0.658,-1.166
C6,1.358,0.521,-1.242
C7,0.581,0.750,-2.347
C8,-0.756,0.691,-2.487
C9,-1.461,0.163,-1.424
C10,-0.824,-0.055,-0.154
C11,-1.607,-0.555,0.984
C12,-1.289,-0.052,2.323
C13,-1.909,-0.372,3.455
C14,-3.019,-1.313,3.288
Cl15,-3.865,-1.819,4.659
C16,-3.361,-1.880,2.092
C17,-2.624,-1.384,0.857
C18,0.574,0.057,-0.090
H19,3.373,1.310,-3.002
H20,3.187,0.487,-0.115
H21,1.083,1.076,-3.338
H22,-1.304,0.802,-3.429
H23,-2.486,0.061,-1.396
H24,-0.444,0.675,2.451
H25,-1.682,-0.022,4.441
H26,-4.122,-2.488,1.977
H27,-2.847,-1.744,-0.044
H28,1.048,-0.112,0.797

Relaxed:
atom,x (Å),y (Å),z (Å)
O1,5.415,0.889,-0.648
N2,5.001,1.157,-1.766
O3,5.699,1.517,-2.707
C4,3.579,1.054,-2.042
C5,2.739,0.672,-1.082
C6,1.292,0.524,-1.220
C7,0.611,0.769,-2.419
C8,-0.761,0.595,-2.484
C9,-1.474,0.180,-1.363
C10,-0.819,-0.068,-0.156
C11,-1.570,-0.506,1.039
C12,-1.229,-0.035,2.310
C13,-1.934,-0.438,3.437
C14,-2.994,-1.323,3.292
Cl15,-3.880,-1.825,4.690
C16,-3.354,-1.807,2.042
C17,-2.641,-1.395,0.925
C18,0.565,0.109,-0.103
H19,3.348,1.315,-3.060
H20,3.172,0.449,-0.114
H21,1.151,1.093,-3.298
H22,-1.283,0.791,-3.409
H23,-2.548,0.070,-1.421
H24,-0.419,0.673,2.420
H25,-1.674,-0.065,4.416
H26,-4.176,-2.502,1.950
H27,-2.907,-1.790,-0.045
H28,1.094,-0.103,0.817